Tautomers (computed, gas phase, 298.15 K, ±0.018 to 0.04 eV)

| tautomer A | tautomer B | ΔH (A to B) (eV) | ΔG (A to B) (eV) |
| --- | --- | --- | --- |
| CCC(N)c1cc[nH]n1 | CCC(N)c1ccn[nH]1 | -0.038 | -0.030 |
| CCC(Nc1nn[nH]n1)c1ccc2cnnnc2c1C=NO | CCC(Nc1nn[nH]n1)c1ccc2cnnnc2c1CN=O | 0.689 | 0.651 |
| CCC(Nc1nn[nH]n1)c1ccc2cnnnc2c1C=NO | CCC(Nc1nnn[nH]1)c1ccc2cnnnc2c1CN=O | 0.780 | 0.744 |
| CCC(Nc1nn[nH]n1)c1ccc2cnnnc2c1C=NO | CCC(N=c1nn[nH][nH]1)c1ccc2cnnnc2c1C=NO | 1.238 | 1.223 |
| CCC(Nc1nn[nH]n1)c1ccc2cnnnc2c1C=NO | CCC(N=c1nn[nH][nH]1)c1ccc2cnnnc2c1CN=O | 1.909 | 1.901 |
| CCC(O)C(C)c1ncc(C)c(O)n1 | CCC(O)C(C)=C1NC=C(C)C(=O)N1 | 0.612 | 0.574 |
| CCC(O)C(C)c1ncc(C)c(O)n1 | CCC(O)C(C)=C1N=CC(C)C(O)=N1 | 1.144 | 1.135 |
| CCC(O)C(C)c1ncc(C)c(O)n1 | CCC(O)C(C)c1nc(=O)c(C)c[nH]1 | 0.234 | 0.230 |
| CCC(O)C(C)c1ncc(C)c(O)n1 | CCC(O)C(C)=C1N=CC(C)=C(O)N1 | 1.332 | 1.277 |
| CCC(O)Oc1nn[nH]n1 | CCC(O)Oc1nnn[nH]1 | -0.019 | -0.023 |
| CCC(O)c1nc2c([nH]1)NCC2S(C)(=O)=O | CCC(O)C1=NC2C(=N1)NCC2S(C)(=O)=O | 0.046 | 0.061 |
| CCC(O)c1nc2c([nH]1)NCC2S(C)(=O)=O | CCC(O)C1=NC2C(=NCC2S(C)(=O)=O)N1 | 0.075 | 0.122 |
| CCC(O)c1nc2c([nH]1)NCC2S(C)(=O)=O | CCC(O)c1nc2c([nH]1)C(S(C)(=O)=O)CN2 | -0.058 | -0.046 |
| CCC(O)c1nc2c([nH]1)NCC2S(C)(=O)=O | CCC(O)C1=NC2=NCC(S(C)(=O)=O)C2N1 | 0.120 | 0.142 |
| CCC(c1ccncn1)C(CCP(C)c1ccccc1)OC | CCC(=C1C=CNC=N1)C(CCP(C)c1ccccc1)OC | 0.841 | 0.799 |
| CCC(c1ccncn1)C(CCP(C)c1ccccc1)OC | CCC(=C1C=CN=CN1)C(CCP(C)c1ccccc1)OC | 0.682 | 0.669 |